Bond lengths and angles (calculated, isolated molecules, atoms numbered as in the SMILES, hydrogens last)

N[C@@H]1CN[C@@H]2OCN[C@H]2[C@@]2(S(=O)(=O)Nc3ncon3)CNS[C@@H]12:

bond: length (Å)
- N1-C2: 1.472
- C2-C3: 1.528
- C3-N4: 1.458
- N4-C5: 1.449
- C5-O6: 1.409
- O6-C7: 1.422
- C7-N8: 1.449
- N8-C9: 1.455
- C9-C10: 1.534
- C10-S11: 1.821
- S11=O12: 1.424
- S11=O13: 1.423
- S11-N14: 1.655
- N14-C15: 1.382
- C15:N16: 1.380
- N16:C17: 1.291
- C17:O18: 1.325
- O18:N19: 1.412
- C10-C20: 1.560
- C20-N21: 1.453
- N21-S22: 1.707
- S22-C23: 1.848
- C23-C2: 1.545
- C9-C5: 1.534
- C23-C10: 1.553
- N19:C15: 1.309

angle: value (degrees)
- N1-C2-C3: 112.3
- N1-C2-C23: 109.8
- C3-C2-C23: 117.1
- C2-C3-N4: 112.2
- C3-N4-C5: 111.5
- N4-C5-O6: 109.7
- N4-C5-C9: 110.8
- O6-C5-C9: 104.4
- C5-O6-C7: 108.8
- O6-C7-N8: 104.1
- C7-N8-C9: 101.8
- N8-C9-C10: 114.5
- N8-C9-C5: 100.8
- C10-C9-C5: 118.2

N[C@@H]1CN[C@@H]2OCN[C@H]2[C@]2(S(=O)(=O)Nc3ncon3)CNS[C@@H]12:

bond: length (Å)
- N1-C2: 1.468
- C2-C3: 1.559
- C3-N4: 1.459
- N4-C5: 1.419
- C5-O6: 1.424
- O6-C7: 1.409
- C7-N8: 1.488
- N8-C9: 1.470
- C9-C10: 1.538
- C10-S11: 1.817
- S11=O12: 1.426
- S11=O13: 1.431
- S11-N14: 1.667
- N14-C15: 1.385
- C15:N16: 1.372
- N16:C17: 1.291
- C17:O18: 1.329
- O18:N19: 1.404
- C10-C20: 1.557
- C20-N21: 1.451
- N21-S22: 1.714
- S22-C23: 1.847
- C23-C2: 1.529
- C9-C5: 1.536
- C23-C10: 1.549
- N19:C15: 1.307

angle: value (degrees)
- N1-C2-C3: 108.0
- N1-C2-C23: 105.4
- C3-C2-C23: 113.2
- C2-C3-N4: 119.0
- C3-N4-C5: 113.8
- N4-C5-O6: 112.8
- N4-C5-C9: 117.2
- O6-C5-C9: 100.5
- C5-O6-C7: 102.3
- O6-C7-N8: 107.0
- C7-N8-C9: 104.1
- N8-C9-C10: 118.1
- N8-C9-C5: 102.3
- C10-C9-C5: 115.0

N[C@@H]1CNC[C@H](C(F)(F)F)[C@](N)(C(F)F)C1:

bond: length (Å)
- N1-C2: 1.463
- C2-C3: 1.531
- C3-N4: 1.451
- N4-C5: 1.448
- C5-C6: 1.549
- C6-C7: 1.516
- C7-F8: 1.338
- C7-F9: 1.338
- C7-F10: 1.348
- C6-C11: 1.549
- C11-N12: 1.463
- C11-C13: 1.533
- C13-F14: 1.362
- C13-F15: 1.359
- C11-C16: 1.535
- C16-C2: 1.527

angle: value (degrees)
- N1-C2-C3: 106.6
- N1-C2-C16: 107.4
- C3-C2-C16: 111.7
- C2-C3-N4: 117.4
- C3-N4-C5: 116.1
- N4-C5-C6: 114.8
- C5-C6-C7: 108.8
- C5-C6-C11: 115.9
- C7-C6-C11: 114.9
- C6-C7-F8: 112.9
- C6-C7-F9: 110.6
- C6-C7-F10: 113.1
- F8-C7-F9: 107.0
- F8-C7-F10: 106.5

N[C@@H]1CNC[C@H](CC(F)(F)F)C1:

bond: length (Å)
- N1-C2: 1.460
- C2-C3: 1.519
- C3-N4: 1.456
- N4-C5: 1.454
- C5-C6: 1.526
- C6-C7: 1.526
- C7-C8: 1.504
- C8-F9: 1.340
- C8-F10: 1.340
- C8-F11: 1.341
- C6-C12: 1.528
- C12-C2: 1.522

angle: value (degrees)
- N1-C2-C3: 109.1
- N1-C2-C12: 109.2
- C3-C2-C12: 109.7
- C2-C3-N4: 108.9
- C3-N4-C5: 111.0
- N4-C5-C6: 109.9
- C5-C6-C7: 108.5
- C5-C6-C12: 109.4
- C7-C6-C12: 113.4
- C6-C7-C8: 115.4
- C7-C8-F9: 112.9
- C7-C8-F10: 112.2
- C7-C8-F11: 110.8
- F9-C8-F10: 106.9

N[C@@H]1CNC[C@@H](O)C1:

bond: length (Å)
- N1-C2: 1.461
- C2-C3: 1.522
- C3-N4: 1.460
- N4-C5: 1.460
- C5-C6: 1.521
- C6-O7: 1.419
- C6-C8: 1.527
- C8-C2: 1.523

angle: value (degrees)
- N1-C2-C3: 109.1
- N1-C2-C8: 109.5
- C3-C2-C8: 109.7
- C2-C3-N4: 109.0
- C3-N4-C5: 110.5
- N4-C5-C6: 107.1
- C5-C6-O7: 109.6
- C5-C6-C8: 109.6
- O7-C6-C8: 111.5
- C6-C8-C2: 111.6

N[C@@H]1CNC[C@]1(F)CCO:

bond: length (Å)
- N1-C2: 1.461
- C2-C3: 1.528
- C3-N4: 1.466
- N4-C5: 1.471
- C5-C6: 1.539
- C6-F7: 1.411
- C6-C8: 1.515
- C8-C9: 1.521
- C9-O10: 1.430
- C6-C2: 1.531

angle: value (degrees)
- N1-C2-C3: 109.3
- N1-C2-C6: 109.5
- C3-C2-C6: 100.3
- C2-C3-N4: 105.5
- C3-N4-C5: 105.0
- N4-C5-C6: 107.9
- C5-C6-F7: 107.3
- C5-C6-C8: 114.0
- C5-C6-C2: 104.0
- F7-C6-C8: 106.4
- F7-C6-C2: 105.7
- C8-C6-C2: 118.7
- C6-C8-C9: 114.6
- C8-C9-O10: 112.7